Computed conformers (isolated molecules, atoms numbered as in the SMILES, hydrogens last, from a machine-learned potential, ±0.4 kJ/mol)

O=C(/C=C\c1ccco1)OCc1ccccc1:

conformer  shape                                                                                            ΔE (kJ/mol)
1          O1-C2-C3-C4 0°; C3-C4-C5-C6 1°; O1-C2-O10-C11 -2°; C2-O10-C11-C12 -84°; O10-C11-C12-C13 101°     0.0
2          O1-C2-C3-C4 1°; C3-C4-C5-C6 2°; O1-C2-O10-C11 3°; C2-O10-C11-C12 88°; O10-C11-C12-C13 86°        0.1
3          O1-C2-C3-C4 3°; C3-C4-C5-C6 -1°; O1-C2-O10-C11 1°; C2-O10-C11-C12 91°; O10-C11-C12-C13 92°       0.3
4          O1-C2-C3-C4 1°; C3-C4-C5-C6 0°; O1-C2-O10-C11 0°; C2-O10-C11-C12 179°; O10-C11-C12-C13 -77°      2.1
5          O1-C2-C3-C4 119°; C3-C4-C5-C6 170°; O1-C2-O10-C11 -5°; C2-O10-C11-C12 -90°; O10-C11-C12-C13 88°  7.1

O=S(=O)(NC1CCSCC1)[C@@H]1CCCN1:

conformer  shape                                                                         ΔE (kJ/mol)
1          O1-S2-N4-C5 15°; S2-N4-C5-C6 152°; O1-S2-C11-C12 53°; N4 on C5 equatorial     0.0
2          O1-S2-N4-C5 -22°; S2-N4-C5-C6 -150°; O1-S2-C11-C12 -68°; N4 on C5 equatorial  0.9
3          O1-S2-N4-C5 -3°; S2-N4-C5-C6 -154°; O1-S2-C11-C12 45°; N4 on C5 equatorial    2.6
4          O1-S2-N4-C5 -152°; S2-N4-C5-C6 83°; O1-S2-C11-C12 63°; N4 on C5 axial         5.5
5          O1-S2-N4-C5 -152°; S2-N4-C5-C6 84°; O1-S2-C11-C12 60°; N4 on C5 axial         6.5